**Bond strengths, computed (gas phase, 298.15 K, some bonds left out, machine-learned potential, ±0.5 kcal/mol)**

**O=C(OCC1CC1)C(O)O**

bond,radicals formed,bond dissociation enthalpy (kcal/mol)
C-H,O=C(OCC1CC1)[C](O)O + hydrogen atom ([H]),84.3
C-O,O=C([CH]O)OCC1CC1 + hydroxyl radical ([OH]),84.7
C-C,O=[C]OCC1CC1 + O[CH]O,90.2
C-H,O=C(O[CH]C1CC1)C(O)O + hydrogen atom ([H]),96.6
C-C,[CH2]OC(=O)C(O)O + [CH]1CC1,99.6
C-O,O=[C]C(O)O + [O]CC1CC1,101.4
O-H,[O]C(O)C(=O)OCC1CC1 + hydrogen atom ([H]),106.4
C-H,O=C(OC[C]1CC1)C(O)O + hydrogen atom ([H]),108.1
C-H,O=C(OCC1[CH]C1)C(O)O + hydrogen atom ([H]),109.4

**O=C(OCC1CC1)C(O)[N+](=O)[O-]**

bond,radicals formed,bond dissociation enthalpy (kcal/mol)
C-N,O=C([CH]O)OCC1CC1 + O=[N+][O-],44.2
C-C,O=[C]OCC1CC1 + O=[N+]([O-])[CH]O,76.9
C-H,O=C(OCC1CC1)[C](O)[N+](=O)[O-] + hydrogen atom ([H]),91.3
C-O,[O]C(=O)C(O)[N+](=O)[O-] + [CH2]C1CC1,93.2
C-H,O=C(O[CH]C1CC1)C(O)[N+](=O)[O-] + hydrogen atom ([H]),97.1
C-O,O=C([CH][N+](=O)[O-])OCC1CC1 + hydroxyl radical ([OH]),97.4
C-C,[CH2]OC(=O)C(O)[N+](=O)[O-] + [CH]1CC1,101.1
C-O,O=[C]C(O)[N+](=O)[O-] + [O]CC1CC1,103.2
C-H,O=C(OC[C]1CC1)C(O)[N+](=O)[O-] + hydrogen atom ([H]),108.1
C-H,O=C(OCC1[CH]C1)C(O)[N+](=O)[O-] + hydrogen atom ([H]),109.5
O-H,[O]C(C(=O)OCC1CC1)[N+](=O)[O-] + hydrogen atom ([H]),111.1

**O=C(OCCO)C(O)Br**

bond,radicals formed,bond dissociation enthalpy (kcal/mol)
C-Br,O=C([CH]O)OCCO + bromine atom ([Br]),55.5
C-C,[CH2]OC(=O)C(O)Br + [CH2]O,88.2
C-C,O=[C]OCCO + O[CH]Br,89.3
C-H,O=C(OCCO)[C](O)Br + hydrogen atom ([H]),90.8
C-H,O=C(OC[CH]O)C(O)Br + hydrogen atom ([H]),91.8
C-O,O=C([CH]Br)OCCO + hydroxyl radical ([OH]),92.3
C-O,[CH2]COC(=O)C(O)Br + hydroxyl radical ([OH]),95.4
C-H,O=C(O[CH]CO)C(O)Br + hydrogen atom ([H]),100.3
C-O,O=[C]C(O)Br + [O]CCO,102.3
O-H,[O]CCOC(=O)C(O)Br + hydrogen atom ([H]),107.1
O-H,[O]C(Br)C(=O)OCCO + hydrogen atom ([H]),110.7